A distorted molecule: computed positions (Å), relaxed positions (Å), forces (eV/Å, ±0.009) and work on the way back, half of force times distance (eV); atoms in the order of the SMILES, hydrogens last

COCSSCOC(F)(F)F

18
positions, relaxed positions, forces, work
C 0.83 1.94 0.72 0.77 1.98 0.64 -2.01 5.88 -11.02 0.62
O -0.52 1.83 0.15 -0.57 1.90 0.17 -0.04 -0.41 0.91 0.00
C -0.69 1.97 -1.23 -0.67 2.01 -1.21 0.00 0.43 0.60 0.01
S -0.07 0.55 -2.22 -0.03 0.58 -2.14 1.72 2.04 -0.16 0.06
S -1.44 -0.74 -1.90 -1.47 -0.81 -1.76 -1.70 -2.92 2.10 0.27
C -1.00 -1.53 -0.17 -0.99 -1.44 -0.16 0.95 7.50 0.52 0.34
O 0.09 -2.24 -0.22 0.20 -2.23 -0.29 6.78 -3.39 -1.90 0.42
C 0.90 -2.54 0.80 0.81 -2.50 0.87 -5.99 2.87 4.88 0.50
F 1.87 -3.29 0.65 1.84 -3.28 0.63 2.21 -1.05 -1.71 -0.02
F 1.29 -1.39 1.57 1.25 -1.40 1.50 -0.34 -1.96 -1.94 0.08
F 0.03 -3.23 1.74 0.00 -3.13 1.74 1.42 0.86 -0.94 0.02
H 0.67 1.90 1.60 0.72 1.94 1.73 -1.85 -0.88 11.78 0.70
H 1.36 1.20 0.34 1.37 1.15 0.27 3.09 -3.17 -1.65 0.15
H 1.18 3.02 0.50 1.22 2.93 0.33 0.06 -1.86 -0.03 0.09
H -1.79 2.12 -1.38 -1.72 2.13 -1.45 0.93 -0.32 -0.09 0.03
H -0.13 2.84 -1.54 -0.09 2.87 -1.59 0.15 0.35 -0.63 0.02
H -1.72 -2.09 0.15 -1.81 -2.07 0.18 -4.75 -2.96 1.15 0.20
H -0.84 -0.69 0.64 -0.83 -0.62 0.53 -0.63 -1.00 -1.86 0.06

Sum of the work: 3.58 eV. Energy above the relaxed shape: 3.40 eV